Calculated geometry (gas phase, Å, at the energy minimum):

23
C7H11NO4
C 0.32 -0.34 -1.22
H -1.13 -1.60 -3.82
H 1.82 3.89 2.39
H -2.41 -1.97 -1.66
O 1.26 0.24 -1.77
H 1.36 0.51 3.03
H -1.12 -3.17 -1.54
C 0.57 0.94 2.40
H 0.42 -2.36 -3.43
O -0.68 0.49 2.85
C 0.85 0.58 0.97
H -1.19 1.28 3.05
C 0.65 2.45 2.57
O 1.87 2.93 2.29
C -1.40 -2.15 -1.29
C -0.19 -1.46 -3.30
O -0.28 3.12 2.91
H 0.34 -0.61 -3.70
N -0.46 -1.23 -1.89
H 1.82 0.85 0.57
H -1.00 -0.31 0.60
C -0.03 -0.05 0.20
H -1.40 -2.06 -0.21
SMILES: CN(C)C(=O)/C=C/[C@H](O)C(=O)O

23
C7H11NO4
H -0.69 -1.80 3.07
O 1.18 3.31 -2.57
H -2.71 -2.38 1.54
C 1.39 1.17 0.02
H -1.94 -2.94 0.05
C 0.55 0.52 0.83
C 1.39 1.20 -1.49
H 2.20 1.75 0.46
O -0.70 2.42 -1.78
O -1.24 0.09 -0.68
C 0.60 2.42 -2.00
C -2.19 -2.06 0.65
H -2.82 -1.41 0.06
H 0.90 0.30 -1.88
H 0.70 0.58 1.90
H -0.12 -3.02 1.92
H -0.96 1.57 -1.34
O 2.71 1.28 -1.95
C -0.61 -0.26 0.34
N -0.99 -1.35 1.04
H 2.76 2.13 -2.41
C -0.21 -1.95 2.10
H 0.79 -1.54 2.13
SMILES: CN(C)C(=O)/C=C\[C@H](O)C(=O)O